Vibrations (computed, isolated molecules, harmonic)

**CO[C@H]1CCC(=O)[C@H](Cc2ccccc2)C1, C14H18O2**

Frequencies (harmonic, cm-1): 26, 43, 48, 72, 91, 134, 163, 198, 231, 242, 273, 319, 357, 381, 397, 411, 439, 501, 528, 546, 603, 629, 644, 712, 729, 747, 788, 815, 829, 860, 878, 882, 928, 937, 954, 988, 994, 1004, 1019, 1050, 1055, 1068, 1087, 1109, 1131, 1138, 1154, 1162, 1172, 1186, 1199, 1209, 1217, 1233, 1255, 1274, 1309, 1319, 1338, 1344, 1351, 1363, 1380, 1386, 1395, 1410, 1474, 1479, 1485, 1487, 1490, 1497, 1508, 1524, 1533, 1631, 1654, 1767, 2987, 2998, 3019, 3034, 3049, 3054, 3055, 3059, 3091, 3100, 3104, 3127, 3136, 3164, 3171, 3185, 3194, 3207
Zero-point energy: 771.0 kJ/mol
Entropy at 298.15 K (vibrations below 60 cm^-1 counted as 60): 508.8 J/(mol K)
Rotational constants (GHz): 0.879, 0.345, 0.285

**CO[C@H]1CCC(=O)[C@@H](Cc2ccccc2)C1, C14H18O2**

Frequencies (harmonic, cm-1): 26, 44, 50, 67, 81, 122, 160, 169, 220, 234, 260, 314, 357, 367, 409, 411, 464, 476, 496, 519, 562, 604, 629, 709, 712, 750, 784, 814, 859, 864, 884, 906, 929, 938, 987, 989, 1004, 1005, 1019, 1050, 1056, 1083, 1089, 1114, 1126, 1140, 1154, 1172, 1178, 1187, 1199, 1215, 1227, 1235, 1262, 1277, 1299, 1321, 1330, 1338, 1347, 1357, 1363, 1391, 1400, 1415, 1479, 1482, 1486, 1490, 1494, 1503, 1511, 1519, 1533, 1632, 1654, 1772, 2951, 2994, 3001, 3028, 3030, 3049, 3055, 3063, 3097, 3103, 3106, 3122, 3140, 3165, 3170, 3185, 3194, 3206
Zero-point energy: 770.0 kJ/mol
Entropy at 298.15 K (vibrations below 60 cm^-1 counted as 60): 515.7 J/(mol K)
Rotational constants (GHz): 0.748, 0.338, 0.259

**CO[C@H]1CCC(=O)[C@H](O)C1, C7H12O3**

Frequencies (harmonic, cm-1): 60, 85, 127, 159, 237, 288, 308, 358, 377, 389, 435, 458, 517, 595, 649, 728, 766, 846, 879, 920, 950, 983, 1053, 1090, 1110, 1136, 1141, 1158, 1174, 1186, 1222, 1256, 1265, 1298, 1323, 1346, 1366, 1380, 1391, 1398, 1450, 1476, 1480, 1488, 1497, 1510, 1522, 1769, 2992, 3003, 3009, 3050, 3055, 3060, 3066, 3107, 3110, 3131, 3142, 3712
Zero-point energy: 496.7 kJ/mol
Entropy at 298.15 K (vibrations below 60 cm^-1 counted as 60): 406.1 J/(mol K)
Rotational constants (GHz): 2.120, 1.063, 0.822